# Geometry and vibrations, computed (gas phase, Å, at the energy minimum)

## CS(=O)(=O)[C@@H]1CC[C@@H]2C[C@@H](S(C)(=O)=O)[C@@](O)(Cl)C[C@@H]2C1, C12H21ClO5S2

41
CS(=O)(=O)[C@@H]1CC[C@@H]2C[C@@H](S(C)(=O)=O)[C@@](O)(Cl)C[C@@H]2C1 C12H21ClO5S2
C -2.3493 0.7220 -4.5225
S -1.2603 -0.5872 -4.0488
O -0.2598 -0.7103 -5.0701
O -2.0626 -1.7227 -3.6918
C -0.4517 0.0168 -2.5744
C 0.5226 -1.0566 -2.1008
C 1.3981 -0.5035 -0.9676
C 0.7276 0.6353 -0.1811
C 1.3357 0.8000 1.2142
C 0.9492 -0.3577 2.1315
S 1.8394 -0.3079 3.6921
C 1.7531 1.3306 4.3364
O 1.1478 -1.1786 4.6119
O 3.2109 -0.5698 3.3712
C -0.5644 -0.5954 2.2218
O -0.8990 -1.7292 2.9089
Cl -1.3456 0.8680 3.0378
C -1.1513 -0.7025 0.8223
C -0.7929 0.4741 -0.0795
C -1.4552 0.3598 -1.4731
H -2.7756 0.4104 -5.4733
H -3.1313 0.8370 -3.7782
H -1.7769 1.6367 -4.6517
H 0.0998 0.8993 -2.9088
H 1.1407 -1.4022 -2.9274
H -0.0628 -1.9114 -1.7591
H 2.3362 -0.1251 -1.3758
H 1.6698 -1.3257 -0.3045
H 0.9182 1.5680 -0.7193
H 0.9786 1.7352 1.6487
H 2.4242 0.8485 1.1488
H 1.3560 -1.2945 1.7356
H 0.7218 1.5900 4.5461
H 2.2133 2.0191 3.6347
H 2.3403 1.2823 5.2516
H -0.3757 -1.7557 3.7272
H -2.2316 -0.8031 0.9250
H -0.7772 -1.6419 0.4070
H -1.1839 1.3724 0.4007
H -1.9578 1.2971 -1.7124
H -2.2184 -0.4211 -1.4532

Harmonic vibrations (cm^-1): 33, 41, 52, 61, 101, 124, 141, 150, 171, 188, 196, 208, 218, 240, 247, 270, 279, 292, 317, 327, 340, 354, 363, 389, 440, 454, 465, 493, 505, 513, 531, 547, 555, 579, 619, 638, 668, 717, 768, 772, 801, 810, 872, 884, 907, 933, 950, 969, 972, 979, 982, 986, 1011, 1025, 1055, 1062, 1092, 1120, 1128, 1148, 1149, 1153, 1177, 1181, 1199, 1221, 1248, 1253, 1270, 1282, 1302, 1319, 1320, 1331, 1339, 1348, 1351, 1354, 1361, 1368, 1375, 1380, 1388, 1393, 1412, 1420, 1454, 1461, 1465, 1467, 1469, 1481, 1496, 1499, 1503, 1519, 3023, 3037, 3040, 3045, 3046, 3048, 3049, 3059, 3060, 3062, 3068, 3087, 3095, 3097, 3106, 3117, 3166, 3169, 3177, 3200, 3629
Zero-point energy: 211.8 kcal/mol
Entropy at 298.15 K (vibrations below 60 cm^-1 counted as 60): 608.2 J/(mol K)
Rotational constants (GHz): 0.661, 0.125, 0.118

## CS(=O)(=O)[C@@H]1CC[C@@H]2C[C@H](S(C)(=O)=O)[C@@](O)(Cl)C[C@@H]2C1, C12H21ClO5S2

41
CS(=O)(=O)[C@@H]1CC[C@@H]2C[C@H](S(C)(=O)=O)[C@@](O)(Cl)C[C@@H]2C1 C12H21ClO5S2
C 0.1111 1.4231 -4.1456
S -1.1673 0.4266 -3.4422
O -1.8726 -0.2105 -4.5178
O -1.8945 1.2383 -2.5040
C -0.2829 -0.8357 -2.5359
C -1.3188 -1.7703 -1.8810
C -1.6627 -1.3149 -0.4681
C -0.4292 -1.2875 0.4572
C -0.5789 -0.1293 1.4476
C 0.6366 0.0170 2.3620
S 0.4306 1.3322 3.5906
C -1.2987 1.3971 3.9496
O 0.7651 2.5808 2.9448
O 1.0923 0.9550 4.8000
C 1.8859 0.2612 1.4878
O 1.8054 1.4161 0.7410
Cl 3.3530 0.3110 2.5654
C 2.0747 -0.9118 0.5433
C 0.8700 -1.1908 -0.3545
C 0.6812 -0.2146 -1.5142
H -0.4038 2.1792 -4.7338
H 0.7330 0.8060 -4.7884
H 0.6887 1.8899 -3.3534
H 0.2635 -1.3831 -3.3060
H -2.2144 -1.8204 -2.5000
H -0.9021 -2.7783 -1.8603
H -2.0930 -0.3141 -0.5302
H -2.4308 -1.9636 -0.0466
H -0.3871 -2.2167 1.0352
H -0.7276 0.8039 0.8993
H -1.4791 -0.3074 2.0357
H 0.7985 -0.8844 2.9550
H -1.3677 2.1493 4.7331
H -1.6298 0.4350 4.3308
H -1.8620 1.7073 3.0761
H 1.5880 2.1428 1.3482
H 2.9654 -0.7095 -0.0521
H 2.2806 -1.7930 1.1520
H 1.0588 -2.1747 -0.7954
H 1.6400 0.0102 -1.9816
H 0.2804 0.7286 -1.1437

Harmonic vibrations (cm^-1): 24, 44, 47, 68, 106, 133, 152, 171, 182, 204, 218, 234, 239, 250, 269, 271, 286, 295, 310, 322, 340, 357, 367, 388, 408, 439, 470, 495, 509, 515, 524, 549, 555, 592, 653, 681, 694, 725, 756, 775, 781, 846, 872, 877, 890, 922, 956, 964, 971, 973, 975, 980, 1009, 1023, 1042, 1054, 1081, 1104, 1122, 1127, 1145, 1154, 1167, 1179, 1183, 1202, 1234, 1245, 1272, 1290, 1312, 1314, 1320, 1332, 1338, 1346, 1351, 1352, 1363, 1366, 1376, 1378, 1390, 1399, 1404, 1420, 1461, 1462, 1465, 1465, 1471, 1478, 1492, 1501, 1507, 1513, 3007, 3020, 3045, 3049, 3051, 3057, 3059, 3062, 3063, 3067, 3081, 3095, 3101, 3102, 3108, 3113, 3164, 3166, 3177, 3186, 3630
Zero-point energy: 211.9 kcal/mol
Entropy at 298.15 K (vibrations below 60 cm^-1 counted as 60): 599.8 J/(mol K)
Rotational constants (GHz): 0.536, 0.146, 0.138

## NC(=O)C/N=C\CCl, C4H7ClN2O

15
NC(=O)C/N=C\CCl C4H7ClN2O
N 1.2973 -1.4770 -1.8242
C 1.6537 -1.1518 -0.5660
O 2.6869 -1.5007 -0.0274
C 0.6545 -0.2874 0.1846
N -0.5181 0.0451 -0.6084
C -1.4183 0.7622 -0.0743
C -1.3697 1.2959 1.3315
Cl -2.7960 2.2894 1.6911
H 1.9217 -2.0341 -2.3759
H 0.4303 -1.1308 -2.1929
H 1.1933 0.6100 0.4991
H 0.3878 -0.8341 1.0926
H -2.2932 1.0154 -0.6660
H -1.3423 0.4822 2.0539
H -0.4880 1.9157 1.4822

Harmonic vibrations (cm^-1): 31, 44, 68, 108, 236, 281, 325, 416, 493, 517, 546, 613, 692, 767, 829, 910, 968, 1007, 1013, 1082, 1114, 1197, 1253, 1285, 1347, 1394, 1401, 1442, 1462, 1601, 1708, 1774, 3028, 3072, 3076, 3126, 3139, 3595, 3742
Zero-point energy: 72.5 kcal/mol
Entropy at 298.15 K (vibrations below 60 cm^-1 counted as 60): 401.1 J/(mol K)
Rotational constants (GHz): 6.563, 0.562, 0.521